**Computed bonds broken and formed (isolated molecules, 298.15 K, bond dissociation enthalpies in kJ/mol, machine-learned potential, ±3 kJ/mol)**

COc1ccc(CNC(=O)C(N)C(C)C)cc1 + Cl -> CC(C)C(N)C(=O)NCCl + COc1ccccc1: ΔH 34 kJ/mol
  broken: C-C in COc1ccc(CNC(=O)C(N)C(C)C)cc1 405, Cl-H in Cl 431
  formed: C-Cl in CC(C)C(N)C(=O)NCCl 326, C-H in COc1ccccc1 476